## Heats of reaction, computed (gas phase, 298.15 K, ±0.02 to 0.05 eV)

{"reaction": "COc1n[nH]cc1C#N + methane, C = hydrogen cyanide, C#N + COc1n[nH]cc1C", "reaction_enthalpy_ev": 0.398}
{"reaction": "COc1n[nH]cc1C#N + nitric acid, O[N+](=O)[O-] = COc1n[nH]c([N+](=O)[O-])c1C#N + water, O", "reaction_enthalpy_ev": -0.935}
{"reaction": "COc1n[nH]cc1C#N + water, O = COc1n[nH]cc1C(N)=O", "reaction_enthalpy_ev": -0.934}
{"reaction": "COc1n[nH]cc1C#N + chlorine, ClCl = COc1n[nH]c(Cl)c1C#N + hydrogen chloride, Cl", "reaction_enthalpy_ev": -1.097}
{"reaction": "COc1n[nH]cc1C#N + chlorine, ClCl = N#Cc1c[nH]nc1OCCl + hydrogen chloride, Cl", "reaction_enthalpy_ev": -1.231}
{"reaction": "COc1n[nH]cc1O + chlorine, ClCl = COc1n[nH]c(Cl)c1O + hydrogen chloride, Cl", "reaction_enthalpy_ev": -1.126}
{"reaction": "COc1n[nH]cc1O + nitric acid, O[N+](=O)[O-] = COc1n[nH]c([N+](=O)[O-])c1O + water, O", "reaction_enthalpy_ev": -1.269}
{"reaction": "COc1n[nH]cc1O + chlorine, ClCl = Oc1c[nH]nc1OCCl + hydrogen chloride, Cl", "reaction_enthalpy_ev": -1.273}
{"reaction": "COc1nc(C(O)(C(F)(F)F)C(F)(F)F)c(F)c(C(N)=O)c1S + methane, C = CC(F)(F)F + COc1nc(C(O)C(F)(F)F)c(F)c(C(N)=O)c1S", "reaction_enthalpy_ev": -0.390}
{"reaction": "COc1nc(C(O)(C(F)(F)F)C(F)(F)F)c(F)c(C(N)=O)c1S + methane, C = COc1nc(C)c(F)c(C(N)=O)c1S + OC(C(F)(F)F)C(F)(F)F", "reaction_enthalpy_ev": 0.035}
{"reaction": "COc1nc(C(O)(C(F)(F)F)C(F)(F)F)c(F)c(C(N)=O)c1S + water, O = COc1nc(C(O)(C(F)(F)F)C(F)(F)F)c(F)c(C(=O)O)c1S + ammonia, N", "reaction_enthalpy_ev": 0.214}
{"reaction": "COc1nc(C(O)(C(F)(F)F)C(F)(F)F)c(F)c(C(N)=O)c1S + chlorine, ClCl = NC(=O)c1c(F)c(C(O)(C(F)(F)F)C(F)(F)F)nc(OCCl)c1S + hydrogen chloride, Cl", "reaction_enthalpy_ev": -1.212}
{"reaction": "COc1nc(C=NO)nc(S(N)(=O)=O)c1COC1CCCC1 + chlorine, ClCl = COc1nc(C=NO)nc(S(N)(=O)=O)c1COC1CCC(Cl)C1 + hydrogen chloride, Cl", "reaction_enthalpy_ev": -1.402}
{"reaction": "COc1nc(C=NO)nc(S(N)(=O)=O)c1COC1CCCC1 + methane, C = methoxycyclopentane, COC1CCCC1 + COc1nc(C=NO)nc(S(N)(=O)=O)c1C", "reaction_enthalpy_ev": 0.170}
{"reaction": "COc1nc(C=NO)nc(S(N)(=O)=O)c1COC1CCCC1 + chlorine, ClCl = COc1nc(C=NO)nc(S(N)(=O)=O)c1C(Cl)OC1CCCC1 + hydrogen chloride, Cl", "reaction_enthalpy_ev": -1.153}
{"reaction": "COc1nc(C=NO)nc(S(N)(=O)=O)c1COC1CCCC1 + methane, C = C=NO + COc1nc(C)nc(S(N)(=O)=O)c1COC1CCCC1", "reaction_enthalpy_ev": 0.162}
{"reaction": "COc1nc(C=NO)nc(S(N)(=O)=O)c1COC1CCCC1 + hydrogen, [H][H] = COc1nc(CNO)nc(S(N)(=O)=O)c1COC1CCCC1", "reaction_enthalpy_ev": -0.741}
{"reaction": "COc1nc(CN)n[nH]1 + chlorine, ClCl = COc1nc(C(N)Cl)n[nH]1 + hydrogen chloride, Cl", "reaction_enthalpy_ev": -1.442}
{"reaction": "COc1nc(CN)n[nH]1 + chlorine, ClCl = NCc1n[nH]c(OCCl)n1 + hydrogen chloride, Cl", "reaction_enthalpy_ev": -1.229}
{"reaction": "COc1nc(CSC2CCCCCCC2S)cs1 + nitric acid, O[N+](=O)[O-] = COc1nc(CSC2CCCCCCC2S)c([N+](=O)[O-])s1 + water, O", "reaction_enthalpy_ev": -1.195}
{"reaction": "COc1nc(CSC2CCCCCCC2S)cs1 + chlorine, ClCl = SC1CCCCCCC1SCc1csc(OCCl)n1 + hydrogen chloride, Cl", "reaction_enthalpy_ev": -1.220}
{"reaction": "COc1nc(CSC2CCCCCCC2S)cs1 + methane, C = COc1nc(C)cs1 + CSC1CCCCCCC1S", "reaction_enthalpy_ev": 0.163}
{"reaction": "COc1nc(CSC2CCCCCCC2S)cs1 + chlorine, ClCl = COc1nc(CSC2CCCCC(Cl)CC2S)cs1 + hydrogen chloride, Cl", "reaction_enthalpy_ev": -1.326}
{"reaction": "COc1nc(CSC2CCCCCCC2S)cs1 + chlorine, ClCl = COc1nc(CSC2CCCCCCC2S)c(Cl)s1 + hydrogen chloride, Cl", "reaction_enthalpy_ev": -1.047}
{"reaction": "COc1nc(CSC2CCCCCCC2S)cs1 + hydrogen peroxide, OO = COc1nc(CS(=O)C2CCCCCCC2S)cs1 + water, O", "reaction_enthalpy_ev": -2.222}
{"reaction": "COc1nc(N(C(=O)c2ncc(C=O)o2)C(C)(C)CC#N)c(O)[nH]1 + methylamine, CN = CN=Cc1cnc(C(=O)N(c2nc(OC)[nH]c2O)C(C)(C)CC#N)o1 + water, O", "reaction_enthalpy_ev": -0.217}
{"reaction": "COc1nc(N(C(=O)c2ncc(C=O)o2)C(C)(C)CC#N)c(O)[nH]1 + methane, C = ethane, CC + COc1nc(N(C(=O)c2ncc(C=O)o2)C(C)CC#N)c(O)[nH]1", "reaction_enthalpy_ev": 0.342}
{"reaction": "COc1nc(N(C(=O)c2ncc(C=O)o2)C(C)(C)CC#N)c(O)[nH]1 + hydroxylamine, NO = COc1nc(N(C(=O)c2ncc(C=NO)o2)C(C)(C)CC#N)c(O)[nH]1 + water, O", "reaction_enthalpy_ev": -0.611}
{"reaction": "COc1nc(N(C(=O)c2ncc(C=O)o2)C(C)(C)CC#N)c(O)[nH]1 + water, O = COc1nc(NC(C)(C)CC#N)c(O)[nH]1 + O=Cc1cnc(C(=O)O)o1", "reaction_enthalpy_ev": 0.314}
{"reaction": "COc1nc(N(C(=O)c2ncc(C=O)o2)C(C)(C)CC#N)c(O)[nH]1 + hydrogen, [H][H] = COc1nc(N(C(=O)c2ncc(CO)o2)C(C)(C)CC#N)c(O)[nH]1", "reaction_enthalpy_ev": -0.806}
{"reaction": "COc1nc(N(C(=O)c2ncc(C=O)o2)C(C)(C)CC#N)c(O)[nH]1 + hydrogen peroxide, OO = COc1nc(N(C(=O)c2ncc(C(=O)O)o2)C(C)(C)CC#N)c(O)[nH]1 + water, O", "reaction_enthalpy_ev": -3.683}
{"reaction": "COc1nc(N(C(=O)c2ncc(C=O)o2)C(C)(C)CC#N)c(O)[nH]1 + hydrogen cyanide, C#N = COc1nc(N(C(=O)c2ncc(C(O)C#N)o2)C(C)(C)CC#N)c(O)[nH]1", "reaction_enthalpy_ev": -0.398}
{"reaction": "COc1nc(N(C(=O)c2ncc(C=O)o2)C(C)(C)CC#N)c(O)[nH]1 + water, O = COc1nc(N(C(=O)c2ncc(C=O)o2)C(C)(C)CC(N)=O)c(O)[nH]1", "reaction_enthalpy_ev": -0.481}
{"reaction": "COc1nc(N)ns1 + chlorine, ClCl = Nc1nsc(OCCl)n1 + hydrogen chloride, Cl", "reaction_enthalpy_ev": -1.210}
{"reaction": "COc1nc(O)cc(C)c1P(C)C + chlorine, ClCl = COc1nc(O)cc(C)c1P(C)CCl + hydrogen chloride, Cl", "reaction_enthalpy_ev": -1.154}
{"reaction": "COc1nc(O)cc(C)c1P(C)C + chlorine, ClCl = COc1nc(O)c(Cl)c(C)c1P(C)C + hydrogen chloride, Cl", "reaction_enthalpy_ev": -1.141}
{"reaction": "COc1nc(O)cc(C)c1P(C)C + chlorine, ClCl = COc1nc(O)cc(CCl)c1P(C)C + hydrogen chloride, Cl", "reaction_enthalpy_ev": -1.163}
{"reaction": "COc1nc(O)cc(C)c1P(C)C + nitric acid, O[N+](=O)[O-] = COc1nc(O)c([N+](=O)[O-])c(C)c1P(C)C + water, O", "reaction_enthalpy_ev": -1.137}
{"reaction": "COc1nc(S(N)(=O)=O)c(NN)cc1C(F)F + chlorine, ClCl = NNc1cc(C(F)F)c(OCCl)nc1S(N)(=O)=O + hydrogen chloride, Cl", "reaction_enthalpy_ev": -1.237}
{"reaction": "COc1nc(S(N)(=O)=O)c(NN)cc1C(F)F + nitric acid, O[N+](=O)[O-] = COc1nc(S(N)(=O)=O)c(NN)c([N+](=O)[O-])c1C(F)F + water, O", "reaction_enthalpy_ev": -0.771}
{"reaction": "COc1nc(S(N)(=O)=O)c(NN)cc1C(F)F + methane, C = COc1nc(S(N)(=O)=O)c(NN)cc1C + FCF", "reaction_enthalpy_ev": 0.151}
{"reaction": "COc1nc(S(N)(=O)=O)c(NN)cc1C(F)F + chlorine, ClCl = COc1nc(S(N)(=O)=O)c(NN)cc1C(F)(F)Cl + hydrogen chloride, Cl", "reaction_enthalpy_ev": -1.207}
{"reaction": "COc1nc(S(N)(=O)=O)c(NN)cc1C(F)F + chlorine, ClCl = COc1nc(S(N)(=O)=O)c(NN)c(Cl)c1C(F)F + hydrogen chloride, Cl", "reaction_enthalpy_ev": -0.959}
{"reaction": "COc1nc(SC#Cc2ccccc2)cnc1NC(Cl)CO + chlorine, ClCl = COc1nc(SC#Cc2ccccc2Cl)cnc1NC(Cl)CO + hydrogen chloride, Cl", "reaction_enthalpy_ev": -1.227}
{"reaction": "COc1nc(SC#Cc2ccccc2)cnc1NC(Cl)CO + hydrogen, [H][H] = COc1nc(SC=Cc2ccccc2)cnc1NC(Cl)CO", "reaction_enthalpy_ev": -1.767}
{"reaction": "COc1nc(SC#Cc2ccccc2)cnc1NC(Cl)CO = COc1nc(SC#Cc2ccccc2)cnc1NC=CO + hydrogen chloride, Cl", "reaction_enthalpy_ev": 0.757}
{"reaction": "COc1nc(SC#Cc2ccccc2)cnc1NC(Cl)CO + chlorine, ClCl = COc1nc(SC#Cc2ccccc2)cnc1NC(Cl)C(O)Cl + hydrogen chloride, Cl", "reaction_enthalpy_ev": -1.335}
{"reaction": "COc1nc(SC#Cc2ccccc2)cnc1NC(Cl)CO = COc1nc(SC#Cc2ccccc2)cnc1NC(Cl)C=O + hydrogen, [H][H]", "reaction_enthalpy_ev": 1.009}
{"reaction": "COc1nc(SC#Cc2ccccc2)cnc1NC(Cl)CO + chlorine, ClCl = OCC(Cl)Nc1ncc(SC#Cc2ccccc2)nc1OCCl + hydrogen chloride, Cl", "reaction_enthalpy_ev": -1.114}
{"reaction": "COc1nc(SC#Cc2ccccc2)cnc1NC(Cl)CO + methane, C = C#CSc1cnc(NC(Cl)CO)c(OC)n1 + toluene, Cc1ccccc1", "reaction_enthalpy_ev": 0.455}
{"reaction": "COc1nc(SC#Cc2ccccc2)cnc1NC(Cl)CO + nitric acid, O[N+](=O)[O-] = COc1nc(SC#Cc2cccc([N+](=O)[O-])c2)cnc1NC(Cl)CO + water, O", "reaction_enthalpy_ev": -1.228}
{"reaction": "COc1nc[nH]n1 + chlorine, ClCl = COc1n[nH]c(Cl)n1 + hydrogen chloride, Cl", "reaction_enthalpy_ev": -1.152}
{"reaction": "COc1nc[nH]n1 + chlorine, ClCl = ClCOc1nc[nH]n1 + hydrogen chloride, Cl", "reaction_enthalpy_ev": -1.255}
{"reaction": "COc1nc[nH]n1 + nitric acid, O[N+](=O)[O-] = COc1n[nH]c([N+](=O)[O-])n1 + water, O", "reaction_enthalpy_ev": -0.972}